Enthalpies of isomers, calculated (isolated molecules, 298.15 K):

**C16H21N5O3 (±4 kJ/mol)**

isomer: relative enthalpy (kJ/mol)
- C[C@H]([C@@H](O)C(=O)Nc1cn[nH]c1)N1CC[C@H]2c3ocnc3C[C@H]2C1: 0.0
- O=C(Nc1cc2nonc2cn1)N[C@]12CCCCC[C@@H]1OCCC2: 79.7
- CC(C)CC[C@]1(Oc2cc(N)ccn2)CCc2[nH]c([N+](=O)[O-])nc21: 161.6
- CCO[C@H]1CC[C@H](/N=C/c2cnco2)C[C@H]1COc1ccnnn1: 199.7

**C12H17N (±1 kJ/mol)**

- CC(C)(C)[C@H]1N[C@@H]1c1ccccc1: 0.0
- CC(C)(C)[C@H]1N[C@H]1c1ccccc1: 20.0

**C5H13N3O (±1.7 kJ/mol)**

- CCCNC(=O)NCN: 0.0
- CCNC(=O)NCCN: 9.5
- CC(=O)NCNCCN: 51.0
- CNC(=O)NCN(C)C: 56.0
- NCCN(C=O)CCN: 77.4
- CN(C)CNCC(N)=O: 80.0
- CN(C)[C@H](CCN)N=O: 342.0
- CN(C)C[C@H](CN)N=O: 347.5

**C5H9N3O (±1.7 kJ/mol)**

- COc1nc(N)c(C)[nH]1: 0.0
- CN(C)c1cnc(O)[nH]1: 26.5
- COc1[nH]cnc1CN: 57.7
- CC[C@H](O)c1cn[nH]n1: 69.8
- CC(C)Nc1ncon1: 79.3
- Cn1nccc1OCN: 80.9
- CC(C)(C)c1nnno1: 147.8
- C[C@H](NO)c1cc[nH]n1: 179.7

**C6H12S (±0.7 kJ/mol)**

- C[C@H]1CC[C@H](S)C1: 0.0
- C[C@H]1CC[C@@H](S)C1: 0.3

**C14H24O3S2 (±3 kJ/mol)**

- CS[C@H]1SC[C@H](C(=O)O)[C@]2(O)CCC[C@]12C(C)(C)C: 0.0
- C[C@]12CCC[C@H]1O[C@@H]1[C@H](CC2)CSC[C@@H]1S(C)(=O)=O: 31.9

**C11H18F3NOS (±1.1 kJ/mol)**

- CC(C)[C@H]1C[C@@]2(N)C[C@H](OC(F)(F)F)[C@H]2CS1: 0.0
- CC(C)[C@H]1C[C@]2(N)C[C@@H](OC(F)(F)F)[C@@H]2CS1: 8.5
- CC(C)[C@H]1C[C@@]2(N)C[C@@H](OC(F)(F)F)[C@H]2CS1: 11.1
- CC(C)[C@H]1C[C@@]2(N)C[C@H](OC(F)(F)F)[C@@H]2CS1: 41.2

**C6H10N2O3 (±0.9 kJ/mol)**

- CN(C)CC(=O)O/N=C/C=O: 0.0
- CN(C)CC(=O)O/N=C\C=O: 13.2